# Bond lengths and angles, computed (isolated molecules, atoms numbered as in the SMILES, hydrogens last)

## C#C[C@@]1(O)CCC[C@@H](/N=N/c2ccccc2[P@@](C)CN(C)C)C1

bond: length (Å)
C1#C2: 1.206
C2-C3: 1.470
C3-O4: 1.429
C3-C5: 1.534
C5-C6: 1.523
C6-C7: 1.524
C7-C8: 1.522
C8-N9: 1.465
N9=N10: 1.244
N10-C11: 1.428
C11:C12: 1.393
C12:C13: 1.386
C13:C14: 1.392
C14:C15: 1.390
C15:C16: 1.398
C16-P17: 1.833
P17-C18: 1.836
P17-C19: 1.859
C19-N20: 1.455
N20-C21: 1.452
N20-C22: 1.456
C8-C23: 1.526
C23-C3: 1.528
C16:C11: 1.403
C1-H24: 1.062
O4-H25: 0.961
C5-H26: 1.092
C5-H27: 1.093
C6-H28: 1.091
C6-H29: 1.090
C7-H30: 1.094
C7-H31: 1.091
C8-H32: 1.092
C12-H33: 1.080
C13-H34: 1.081
C14-H35: 1.081
C15-H36: 1.080
C18-H37: 1.089
C18-H38: 1.090
C18-H39: 1.091
C19-H40: 1.092
C19-H41: 1.100
C21-H42: 1.089
C21-H43: 1.102
C21-H44: 1.089
C22-H45: 1.088
C22-H46: 1.089
C22-H47: 1.101
C23-H48: 1.092
C23-H49: 1.090

angle: value (degrees)
C1-C2-C3: 178.7
C2-C3-O4: 110.0
C2-C3-C5: 109.9
C2-C3-C23: 110.0
O4-C3-C5: 110.6
O4-C3-C23: 105.8
C5-C3-C23: 110.4
C3-C5-C6: 111.4
C5-C6-C7: 111.1
C6-C7-C8: 110.3
C7-C8-N9: 109.0
C7-C8-C23: 110.8
N9-C8-C23: 107.0
C8-N9-N10: 112.0

## C#CC1(O)CCCC1

bond: length (Å)
C1#C2: 1.206
C2-C3: 1.466
C3-O4: 1.428
C3-C5: 1.525
C5-C6: 1.535
C6-C7: 1.549
C7-C8: 1.535
C8-C3: 1.532
C1-H9: 1.061
O4-H10: 0.960
C5-H11: 1.090
C5-H12: 1.088
C6-H13: 1.088
C6-H14: 1.087
C7-H15: 1.088
C7-H16: 1.088
C8-H17: 1.091
C8-H18: 1.090

angle: value (degrees)
C1-C2-C3: 178.6
C2-C3-O4: 110.6
C2-C3-C5: 114.0
C2-C3-C8: 113.2
O4-C3-C5: 106.0
O4-C3-C8: 110.4
C5-C3-C8: 102.3
C3-C5-C6: 103.9
C5-C6-C7: 105.7
C6-C7-C8: 105.7
C7-C8-C3: 103.8

## C#C[C@@]1(O)CCC[C@@H]2OCSC[C@@]21C(N)=O

bond: length (Å)
C1#C2: 1.206
C2-C3: 1.479
C3-O4: 1.408
C3-C5: 1.528
C5-C6: 1.520
C6-C7: 1.523
C7-C8: 1.523
C8-O9: 1.437
O9-C10: 1.410
C10-S11: 1.806
S11-C12: 1.810
C12-C13: 1.535
C13-C14: 1.540
C14-N15: 1.346
C14=O16: 1.226
C13-C3: 1.575
C13-C8: 1.544
C1-H17: 1.062
O4-H18: 0.972
C5-H19: 1.091
C5-H20: 1.089
C6-H21: 1.092
C6-H22: 1.089
C7-H23: 1.091
C7-H24: 1.090
C8-H25: 1.091
C10-H26: 1.086
C10-H27: 1.090
C12-H28: 1.086
C12-H29: 1.088
N15-H30: 1.007
N15-H31: 1.005

angle: value (degrees)
C1-C2-C3: 179.2
C2-C3-O4: 110.6
C2-C3-C5: 108.9
C2-C3-C13: 108.3
O4-C3-C5: 106.4
O4-C3-C13: 110.8
C5-C3-C13: 111.8
C3-C5-C6: 112.1
C5-C6-C7: 110.3
C6-C7-C8: 110.8
C7-C8-O9: 111.5
C7-C8-C13: 113.2
O9-C8-C13: 112.2
C8-O9-C10: 114.8